Distorted molecules, computed positions (Å) and forces (eV/Å, ±0.009). Atoms in the order of the SMILES, hydrogens last

C[Si](C)(C)[C@@H]1N[C@H]1S

Energy above the relaxed shape: 3.83 eV

atom	x (Å)	y (Å)	z (Å)	Fx (eV/Å)	Fy (eV/Å)	Fz (eV/Å)
C1	0.68	-0.08	-2.17	4.60	2.44	-0.07
Si2	0.22	0.66	-0.55	1.27	-2.49	1.44
C3	1.78	0.71	0.70	2.10	-1.01	-5.98
C4	-0.63	2.28	-0.69	6.98	1.79	4.36
C5	-0.95	-0.71	0.14	2.03	1.24	3.21
N6	-1.19	-0.38	1.69	-0.54	-2.40	-1.87
C7	-0.58	-1.84	1.05	5.90	7.07	3.40
S8	-1.35	-3.24	1.10	-2.46	-4.22	0.31
H9	1.47	0.74	-2.62	-2.00	-1.95	0.55
H10	1.23	-1.02	-2.23	-0.13	0.09	0.51
H11	-0.14	-0.17	-2.78	-2.05	0.05	-1.83
H12	2.46	-0.27	0.50	-1.83	2.22	0.63
H13	2.44	1.58	0.28	-1.15	-1.30	1.26
H14	1.46	0.79	1.66	-0.56	0.42	2.88
H15	-1.46	2.32	-1.17	-5.46	0.43	-3.33
H16	0.12	3.15	-0.94	-1.35	-1.72	-0.21
H17	-0.77	2.54	0.38	-0.46	-0.23	-0.46
H18	-1.83	-0.95	-0.34	-2.15	-0.35	-1.42
H19	-2.20	-0.60	1.87	0.90	0.07	-0.28
H20	0.66	-1.75	1.70	-3.64	-0.47	-2.57
H21	-1.16	-3.60	2.40	0.00	0.32	-0.55

Bond to hydrogen, length, relaxed length, force on H away from its neighbour:
C1–H9 1.22 1.08 -2.80
C1–H10 1.09 1.10 -0.17
C1–H11 1.03 1.10 2.72
C3–H12 1.21 1.09 -2.93
C3–H13 1.17 1.08 -2.07
C3–H14 1.02 1.09 2.93
C4–H15 0.96 1.09 6.41
C4–H16 1.18 1.09 -2.09
C4–H17 1.11 1.09 -0.44
C5–H18 1.03 1.09 2.58
N6–H19 1.05 1.01 -0.93
C7–H20 1.40 1.08 -4.44
S8–H21 1.36 1.34 -0.61

N#Cc1ccc(/C=C\[C@@H](C=O)C2CCC2)cc1

Energy above the relaxed shape: 3.60 eV

atom	x (Å)	y (Å)	z (Å)	Fx (eV/Å)	Fy (eV/Å)	Fz (eV/Å)
N1	-3.49	-4.89	-1.86	0.31	-1.23	-0.30
C2	-3.02	-3.84	-1.80	-3.33	-5.37	-0.11
C3	-2.84	-2.59	-1.62	12.66	1.06	-2.90
C4	-3.22	-1.44	-1.34	-6.15	4.56	2.24
C5	-2.66	-0.18	-1.26	1.85	0.96	-0.28
C6	-1.30	0.02	-1.53	-1.62	0.78	0.55
C7	-0.74	1.38	-1.42	-0.05	-0.01	0.00
C8	0.40	1.73	-0.81	0.02	-0.01	-0.02
C9	1.35	0.83	-0.06	0.01	-0.01	-0.01
C10	2.66	0.78	-0.82	-0.01	-0.01	-0.01
O11	3.70	1.24	-0.41	0.02	0.01	0.01
C12	1.54	1.32	1.37	0.00	-0.03	-0.01
C13	0.32	1.22	2.31	0.01	0.00	0.02
C14	1.29	0.81	3.44	0.02	0.01	-0.02
C15	2.32	0.43	2.35	-0.03	-0.01	0.00
C16	-0.53	-1.08	-1.93	-0.45	-2.23	-0.28
C17	-1.09	-2.35	-2.02	-2.22	0.54	0.70
H18	-4.27	-1.59	-1.11	-0.89	1.33	0.43
H19	-3.27	0.66	-0.97	-0.02	-0.13	-0.01
H20	-1.35	2.17	-1.82	-0.01	0.01	0.00
H21	0.66	2.78	-0.79	0.00	0.00	0.00
H22	0.95	-0.19	-0.05	0.00	0.00	0.01
H23	2.61	0.30	-1.81	0.00	0.00	0.00
H24	1.95	2.33	1.37	0.00	0.00	0.00
H25	-0.29	2.11	2.46	-0.01	0.01	0.00
H26	-0.32	0.39	2.03	-0.01	-0.01	-0.01
H27	0.97	0.03	4.13	-0.01	0.00	0.00
H28	1.63	1.67	4.01	0.00	0.00	0.00
H29	2.23	-0.63	2.08	0.00	0.00	0.00
H30	3.37	0.67	2.52	0.01	0.00	0.00
H31	0.51	-0.94	-2.20	0.06	-0.05	-0.03
H32	-0.49	-3.19	-2.34	-0.16	-0.19	-0.01

Bond to hydrogen, length, relaxed length, force on H away from its neighbour:
C4–H18 1.09 1.09 0.77
C5–H19 1.08 1.08 -0.09
C7–H20 1.08 1.08 0.01
C8–H21 1.08 1.08 0.00
C9–H22 1.10 1.10 0.00
C10–H23 1.10 1.10 0.00
C12–H24 1.09 1.09 0.00
C13–H25 1.09 1.09 0.01
C13–H26 1.08 1.08 0.02
C14–H27 1.09 1.09 0.00
C14–H28 1.09 1.09 0.00
C15–H29 1.10 1.10 0.00
C15–H30 1.09 1.09 0.01
C16–H31 1.08 1.08 0.06
C17–H32 1.08 1.08 0.06

C=CC/C=C/C=C/C=C/CN

Energy above the relaxed shape: 0.57 eV

atom	x (Å)	y (Å)	z (Å)	Fx (eV/Å)	Fy (eV/Å)	Fz (eV/Å)
C1	-3.11	-3.22	-2.07	0.89	0.71	0.80
C2	-2.02	-3.97	-2.19	1.21	0.34	0.62
C3	-0.67	-3.67	-1.55	-1.08	2.04	-0.11
C4	-0.70	-2.54	-0.52	1.86	0.10	-2.96
C5	-0.01	-1.39	-0.69	-1.62	0.06	2.50
C6	-0.07	-0.31	0.31	2.53	1.55	-2.69
C7	0.65	0.88	0.13	-1.87	-3.37	-0.26
C8	0.61	1.90	1.07	0.00	1.99	1.68
C9	1.26	3.07	0.91	-0.90	0.40	2.16
C10	1.27	4.20	1.97	0.07	-1.30	-0.25
N11	2.61	4.44	2.53	-1.31	1.23	-0.10
H12	-4.02	-3.47	-2.53	-1.08	-0.38	-0.60
H13	-3.10	-2.30	-1.47	0.06	-0.29	-0.22
H14	-2.01	-4.87	-2.75	-0.32	-0.47	-0.46
H15	-0.29	-4.53	-1.09	0.40	-1.67	0.84
H16	0.09	-3.43	-2.30	-0.21	0.15	-0.16
H17	-1.24	-2.66	0.35	-1.42	-0.44	1.98
H18	0.56	-1.25	-1.55	0.94	0.31	-1.37
H19	-0.64	-0.43	1.18	-0.70	-0.24	1.10
H20	1.19	1.05	-0.79	0.17	-0.15	-0.08
H21	0.01	1.78	2.01	0.36	-0.14	-0.78
H22	1.87	3.24	0.08	0.76	0.17	-1.26
H23	0.59	3.92	2.81	0.27	0.29	-0.56
H24	0.94	5.11	1.50	-0.21	0.23	0.14
H25	2.98	3.60	2.88	0.65	-1.25	0.42
H26	3.20	4.79	1.80	0.58	0.13	-0.38

Bond to hydrogen, length, relaxed length, force on H away from its neighbour:
C1–H12 1.05 1.08 1.29
C1–H13 1.10 1.09 -0.36
C2–H14 1.06 1.09 0.64
C3–H15 1.05 1.09 1.89
C3–H16 1.09 1.09 0.00
C4–H17 1.03 1.08 2.47
C5–H18 1.04 1.09 1.69
C6–H19 1.05 1.08 1.32
C7–H20 1.08 1.08 0.13
C8–H21 1.12 1.09 -0.83
C9–H22 1.04 1.09 1.47
C10–H23 1.12 1.09 -0.66
C10–H24 1.08 1.09 0.20
N11–H25 0.98 1.01 1.46
N11–H26 1.00 1.00 0.66

C=C[C@@H]1O[C@H]1c1ccc(Cl)cc1

Energy above the relaxed shape: 1.20 eV

atom	x (Å)	y (Å)	z (Å)	Fx (eV/Å)	Fy (eV/Å)	Fz (eV/Å)
C1	3.52	-0.29	-2.06	0.23	0.94	-0.06
C2	2.76	-1.03	-1.30	-2.18	-0.95	1.98
C3	1.76	-0.41	-0.31	3.10	2.30	-2.74
O4	1.61	-1.02	0.92	1.45	-1.14	2.69
C5	0.56	-1.01	0.06	-5.51	-3.13	-1.57
C6	-0.67	-0.25	0.48	-1.07	-3.04	-3.51
C7	-1.94	-0.49	-0.13	1.70	0.38	-0.42
C8	-3.01	0.33	0.14	-1.23	-1.16	-1.46
C9	-2.89	1.31	1.05	-0.52	1.45	3.17
Cl10	-4.35	2.25	1.65	1.47	-0.85	-0.87
C11	-1.72	1.41	1.80	-0.06	0.03	-0.96
C12	-0.60	0.64	1.43	-2.75	3.00	2.03
H13	4.20	-0.78	-2.69	0.82	-0.25	-0.93
H14	3.51	0.80	-2.04	-0.02	-0.38	0.04
H15	2.75	-2.15	-1.31	0.18	1.31	-0.04
H16	1.76	0.69	-0.22	0.35	-0.43	-0.36
H17	0.24	-2.01	-0.45	0.93	1.53	0.96
H18	-1.99	-1.17	-0.96	-0.20	-0.51	-0.08
H19	-3.99	0.19	-0.32	0.23	-0.14	-0.22
H20	-1.72	2.10	2.60	0.32	0.54	0.66
H21	0.28	0.80	1.89	2.75	0.52	1.70

Bond to hydrogen, length, relaxed length, force on H away from its neighbour:
C1–H13 1.05 1.08 1.21
C1–H14 1.09 1.09 -0.38
C2–H15 1.12 1.08 -1.31
C3–H16 1.10 1.09 -0.46
C5–H17 1.17 1.09 -1.99
C7–H18 1.07 1.08 0.39
C8–H19 1.09 1.08 -0.10
C11–H20 1.06 1.08 0.85
C12–H21 1.01 1.07 3.27